Conformers (calculated, gas phase, atoms numbered as in the SMILES, hydrogens last, machine-learned potential, ±0.4 kJ/mol)

ON(C#Cc1ccnc2cnncc12)C1CC1:

conformer: shape | energy above the lowest (kJ/mol)
1: H18-O1-N2-C3 -119°; O1-N2-C15-C16 -89° | 0.0
2: H18-O1-N2-C3 118°; O1-N2-C15-C16 87° | 1.4
3: H18-O1-N2-C3 108°; O1-N2-C15-C16 -144° | 6.4
4: H18-O1-N2-C3 -109°; O1-N2-C15-C16 146° | 6.5

ON(C(F)F)[C@]12CNCN[C@H]1CCN2:

1: H15-O1-N2-C3 97°; O1-N2-C3-F4 49°; O1-N2-C6-C7 81°; N2 on C6 equatorial; N14 on C6 axial; C12 on C11 equatorial | 0.0
2: H15-O1-N2-C3 -167°; O1-N2-C3-F4 -74°; O1-N2-C6-C7 -69°; N2 on C6 equatorial; N14 on C6 axial; C12 on C11 equatorial; hydrogen bond O1-H···N14 1.91 Å | 1.6
3: H15-O1-N2-C3 97°; O1-N2-C3-F4 55°; O1-N2-C6-C7 -178°; N2 on C6 axial; N14 on C6 equatorial; C12 on C11 axial | 4.8
4: H15-O1-N2-C3 99°; O1-N2-C3-F4 -64°; O1-N2-C6-C7 161°; N2 on C6 equatorial; N14 on C6 axial; C12 on C11 equatorial | 5.4
5: H15-O1-N2-C3 87°; O1-N2-C3-F4 57°; O1-N2-C6-C7 -66°; N2 on C6 axial; N14 on C6 equatorial; C12 on C11 axial; hydrogen bond O1-H···N14 2.24 Å | 9.9

ON(/C=N/c1ccc2ccccc2n1)[C@H]1CCC[C@H]2NCN[C@H]21:

1: H24-O1-N2-C3 7°; O1-N2-C3-N4 -9°; C3-N4-C5-C6 175°; O1-N2-C15-C16 167°; N2 on C15 equatorial; N20 on C19 equatorial; N22 on C23 axial; hydrogen bond O1-H···N4 1.88 Å | 0.0
2: H24-O1-N2-C3 6°; O1-N2-C3-N4 -8°; C3-N4-C5-C6 -169°; O1-N2-C15-C16 172°; hydrogen bond O1-H···N4 1.87 Å | 5.8
3: H24-O1-N2-C3 144°; O1-N2-C3-N4 162°; C3-N4-C5-C6 -166°; O1-N2-C15-C16 -60°; N2 on C15 equatorial; N20 on C19 equatorial; N22 on C23 axial; hydrogen bond O1-H···N22 2.06 Å | 6.3
4: H24-O1-N2-C3 2°; O1-N2-C3-N4 -8°; C3-N4-C5-C6 -174°; O1-N2-C15-C16 165°; N2 on C15 equatorial; N20 on C19 equatorial; N22 on C23 axial; hydrogen bond O1-H···N4 1.89 Å | 8.7
5: H24-O1-N2-C3 -150°; O1-N2-C3-N4 -150°; C3-N4-C5-C6 -154°; O1-N2-C15-C16 -151°; N2 on C15 equatorial; N20 on C19 equatorial; N22 on C23 axial; hydrogen bond O1-H···N22 2.00 Å | 10.6

ON(/C=N/c1ccc2ccccc2n1)[C@H]1CCC[C@H]2NCN[C@@H]21:

1: H24-O1-N2-C3 -3°; O1-N2-C3-N4 3°; C3-N4-C5-C6 -173°; O1-N2-C15-C16 62°; N2 on C15 equatorial; N20 on C19 equatorial; N22 on C23 equatorial; hydrogen bond O1-H···N4 1.88 Å | 0.0
2: H24-O1-N2-C3 2°; O1-N2-C3-N4 -8°; C3-N4-C5-C6 -178°; O1-N2-C15-C16 155°; N2 on C15 equatorial; N20 on C19 equatorial; N22 on C23 equatorial; hydrogen bond O1-H···N4 1.90 Å | 5.1
3: H24-O1-N2-C3 5°; O1-N2-C3-N4 -9°; C3-N4-C5-C6 -169°; O1-N2-C15-C16 58°; hydrogen bond O1-H···N4 1.86 Å | 19.0
4: H24-O1-N2-C3 4°; O1-N2-C3-N4 -7°; C3-N4-C5-C6 180°; O1-N2-C15-C16 -58°; hydrogen bond O1-H···N4 1.89 Å | 20.0
5: H24-O1-N2-C3 -4°; O1-N2-C3-N4 8°; C3-N4-C5-C6 174°; O1-N2-C15-C16 -56°; hydrogen bond O1-H···N4 1.89 Å | 22.1